# Geometry (computed, gas phase, Å, at the energy minimum)

29
C10H18O
H -2.0318 -3.2265 -0.6530
H 1.1318 -0.2578 2.6676
H -2.1094 -2.8967 1.0869
C 0.5984 -0.0164 -0.7428
H -0.1437 2.4599 0.4418
C -1.7611 -1.1842 -0.1540
H -1.1887 1.2121 1.1317
H -1.7013 1.3656 -1.1714
H -0.6045 -1.3814 -1.9081
C 0.8347 0.5258 0.6759
C -0.1708 1.5957 1.1056
C -1.5940 -2.6498 0.1636
H 0.6564 2.0810 -1.5921
H -0.5411 -2.9205 0.2277
H 0.8543 0.7807 -2.7738
C -0.8032 -0.6080 -1.1616
C 0.3726 1.0599 -1.8381
H 1.4163 -0.7073 -0.9565
C 2.2378 1.1376 0.6835
H 1.4817 -1.4232 1.3889
H 2.4702 1.5405 1.6701
H -1.6382 0.6766 -2.8045
H 2.9911 0.3870 0.4380
H 0.0853 1.9454 2.1071
H 2.3218 1.9501 -0.0386
H -0.1919 -1.0303 1.8128
O -2.6482 -0.5248 0.3464
C 0.8084 -0.6179 1.6898
C -1.1329 0.7271 -1.8429
SMILES: CC(=O)[C@H]1CC[C@H]1C(C)(C)C